Conformers, computed (gas phase, atoms numbered as in the SMILES, hydrogens last, ±0.4 kJ/mol)

**COC1CCN(C(N)=O)CC1**

conformer: shape, relative energy (kJ/mol)
1: C1-O2-C3-C4 -75°; C5-N6-C7-N8 -170°; N6-C7-N8-H20 170°, 0.0
2: C1-O2-C3-C4 167°; C5-N6-C7-N8 24°; N6-C7-N8-H20 166°, 0.3
3: C1-O2-C3-C4 -163°; C5-N6-C7-N8 -172°; N6-C7-N8-H20 -34°, 1.3
4: C1-O2-C3-C4 -71°; C5-N6-C7-N8 -27°; N6-C7-N8-H20 -34°, 6.8
5: C1-O2-C3-C4 -69°; C5-N6-C7-N8 24°; N6-C7-N8-H20 167°, 9.7

**C=C[C@@H]1C=CCC[C@@H]1C#N**

1: C1-C2-C3-C4 13°, 0.0
2: C1-C2-C3-C4 -121°, 0.6
3: C1-C2-C3-C4 -120°, 3.8
4: C1-C2-C3-C4 18°, 4.4
5: C1-C2-C3-C4 136°, 8.1

**C=C[C@@H]1C=CCC[C@H]1C#N**

1: C1-C2-C3-C4 13°, 0.0
2: C1-C2-C3-C4 -125°, 0.4
3: C1-C2-C3-C4 14°, 1.2
4: C1-C2-C3-C4 -119°, 2.5
5: C1-C2-C3-C4 124°, 4.8